## Computed dissociation curves (gas phase, molecules kept rigid in the shapes that they have in contact, zero with the same shapes far apart, ±0.1 kcal/mol)

### CS[C@@H]1CS1 and furan, c1ccoc1, S···C

distance (Å): interaction energy (kcal/mol)
3.32: -1.6
3.52: -3.7
3.72: -4.1
3.92: -3.9
4.12: -3.4
4.42: -2.6
4.72: -1.9
5.22: -1.2
5.72: -0.7
6.72: -0.3
7.72: -0.2
9.72: -0.1

### CC[C@@H](O)S and chlorobenzene, Clc1ccccc1, S···C

3.64: -2.2
3.84: -4.1
4.04: -4.5
4.24: -4.3
4.44: -3.7
4.74: -2.9
5.04: -2.1
5.54: -1.3
6.04: -0.8
7.04: -0.4
8.04: -0.2
10.04: -0.1

### fluorobenzene, Fc1ccccc1 and uracil, O=c1cc[nH]c(=O)[nH]1, C···H

2.03: -3.2
2.23: -5.5
2.43: -6.0
2.63: -5.7
2.83: -5.1
3.13: -4.0
3.43: -3.1
3.93: -2.0
4.43: -1.3
5.43: -0.6
6.43: -0.3
8.43: -0.1

### OC[C@@H]1CCO1 and hydrogen fluoride, F, O···H

1.27: -1.0
1.47: -8.9
1.67: -10.4
1.87: -9.7
2.07: -8.2
2.37: -6.0
2.67: -4.4
3.17: -2.6
3.67: -1.6
4.67: -0.8
5.67: -0.4
7.67: -0.2